Geometry, calculated (gas phase, Å, at the energy minimum):

**O=C(C[C@H]1CO1)NCc1ccccc1, C11H13NO2**

Rotational constants (GHz): 1.109, 0.508, 0.444

27
O=C(C[C@H]1CO1)NCc1ccccc1 C11H13NO2
C 0.153 2.050 -0.900
C -2.898 -1.381 -0.983
H -3.925 -0.481 0.674
C -1.685 -1.879 -1.448
C 2.602 1.545 -0.125
H 0.392 -2.225 -0.994
H -0.086 0.993 -0.900
C 0.601 -1.215 1.513
H 1.831 3.446 -0.888
C -1.857 -0.842 1.120
H -3.772 -1.400 -1.619
C 2.153 0.132 0.197
C 1.490 2.490 -0.509
O 2.543 -0.832 -0.443
C -2.984 -0.864 0.305
C -0.637 -1.332 0.660
N 1.309 0.032 1.258
H 3.128 1.964 0.735
H -1.926 -0.438 2.123
H 0.851 0.892 1.527
H -1.615 -2.287 -2.447
C -0.558 -1.855 -0.632
H 0.339 -1.245 2.569
H 1.292 -2.027 1.302
H 3.308 1.472 -0.949
H -0.443 2.674 -1.552
O 0.392 2.612 0.403

**O=C(CCCl)NC[SiH3], C4H10ClNOSi**

Rotational constants (GHz): 1.902, 0.887, 0.691

18
O=C(CCCl)NC[SiH3] C4H10ClNOSi
H 0.636 3.720 -1.484
Si 0.053 2.567 -0.770
C -0.305 -1.591 2.079
C -0.190 -1.941 0.610
H -1.411 2.749 -0.672
H 0.405 -2.851 0.519
N -0.155 -0.191 -1.079
C 0.552 -0.845 -0.127
H 1.470 0.832 -1.828
H -0.745 -2.401 2.652
Cl -1.369 -0.169 2.303
H -1.149 -0.338 -1.104
H -1.177 -2.126 0.188
H 0.666 -1.326 2.486
H 0.622 2.460 0.583
C 0.395 0.985 -1.741
H -0.013 1.046 -2.750
O 1.714 -0.582 0.134